Conformers, calculated (isolated molecules, atoms numbered as in the SMILES, hydrogens last, from a machine-learned potential, ±0.4 kJ/mol)

**OB(O)/C=C/C=C/c1ccco1**

conformer	shape	energy above the lowest (kJ/mol)
1	H13-O1-B2-O3 -179°; O1-B2-O3-H14 0°; O1-B2-C4-C5 -179°; C4-C5-C6-C7 -180°; C6-C7-C8-C9 180°	0.0
2	H13-O1-B2-O3 0°; O1-B2-O3-H14 -180°; O1-B2-C4-C5 -180°; C4-C5-C6-C7 -180°; C6-C7-C8-C9 -180°	2.3
3	H13-O1-B2-O3 180°; O1-B2-O3-H14 0°; O1-B2-C4-C5 -179°; C4-C5-C6-C7 -179°; C6-C7-C8-C9 1°	5.2

**OB(O)/C=C/C=C\c1ccco1**

conformer	shape	energy above the lowest (kJ/mol)
1	H13-O1-B2-O3 0°; O1-B2-O3-H14 -180°; O1-B2-C4-C5 -179°; C4-C5-C6-C7 -179°; C6-C7-C8-C9 -180°	0.0
2	H13-O1-B2-O3 -180°; O1-B2-O3-H14 0°; O1-B2-C4-C5 -180°; C4-C5-C6-C7 180°; C6-C7-C8-C9 179°	0.6
3	H13-O1-B2-O3 180°; O1-B2-O3-H14 0°; O1-B2-C4-C5 179°; C4-C5-C6-C7 -173°; C6-C7-C8-C9 21°	3.6

**CNc1cccc2cccc(CC(=O)[C@H]3CCCSCC3)c12**

conformer	shape	energy above the lowest (kJ/mol)
1	C1-N2-C3-C4 -1°; C10-C11-C12-C13 -122°; C11-C12-C13-O14 -162°; C12-C13-C15-C16 77°	0.0
2	C1-N2-C3-C4 -1°; C10-C11-C12-C13 -123°; C11-C12-C13-O14 -160°; C12-C13-C15-C16 72°	5.5
3	C1-N2-C3-C4 7°; C10-C11-C12-C13 -89°; C11-C12-C13-O14 -54°; C12-C13-C15-C16 -63°; hydrogen bond N2-H···O14 1.90 Å	9.4
4	C1-N2-C3-C4 -8°; C10-C11-C12-C13 90°; C11-C12-C13-O14 43°; C12-C13-C15-C16 -52°; hydrogen bond N2-H···O14 1.93 Å	9.8
5	C1-N2-C3-C4 7°; C10-C11-C12-C13 -89°; C11-C12-C13-O14 -53°; C12-C13-C15-C16 165°; hydrogen bond N2-H···O14 1.90 Å	14.1

**CSc1cc(C(N)=O)cc2cccnc12**

conformer	shape	energy above the lowest (kJ/mol)
1	C1-S2-C3-C4 -125°; C4-C5-C6-N7 -18°; C5-C6-N7-H20 -172°	0.0
2	C1-S2-C3-C4 -124°; C4-C5-C6-N7 -159°; C5-C6-N7-H20 24°	2.9

**N[C@H](O)[C@H](c1cnccn1)N1CCNC1**

conformer	shape	energy above the lowest (kJ/mol)
1	H16-N1-C2-O3 -62°; N1-C2-O3-H19 -151°; N1-C2-C4-C5 -59°; C2-C4-C5-C6 -36°; C2-C4-N11-C12 73°; hydrogen bond O3-H···N11 2.06 Å	0.0
2	H16-N1-C2-O3 -62°; N1-C2-O3-H19 -155°; N1-C2-C4-C5 -57°; C2-C4-C5-C6 -32°; C2-C4-N11-C12 -160°; hydrogen bond O3-H···N11 2.08 Å	1.4
3	H16-N1-C2-O3 -52°; N1-C2-O3-H19 -176°; N1-C2-C4-C5 -171°; C2-C4-C5-C6 143°; C2-C4-N11-C12 -155°; hydrogen bond O3-H···N10 2.04 Å	2.1
4	H16-N1-C2-O3 176°; N1-C2-O3-H19 -78°; N1-C2-C4-C5 55°; C2-C4-C5-C6 -104°; C2-C4-N11-C12 -169°; hydrogen bond O3-H···N10 2.07 Å	4.5
5	H16-N1-C2-O3 -67°; N1-C2-O3-H19 -169°; N1-C2-C4-C5 -155°; C2-C4-C5-C6 126°; C2-C4-N11-C12 -174°; hydrogen bond O3-H···N10 2.14 Å	8.7

**N[C@H](O)[C@@H](c1cnccn1)N1CCNC1**

conformer	shape	energy above the lowest (kJ/mol)
1	H16-N1-C2-O3 -62°; N1-C2-O3-H19 -87°; N1-C2-C4-C5 54°; C2-C4-C5-C6 -124°; C2-C4-N11-C12 171°; hydrogen bond O3-H···N10 2.10 Å	0.0
2	H16-N1-C2-O3 -69°; N1-C2-O3-H19 -143°; N1-C2-C4-C5 54°; C2-C4-C5-C6 -95°; C2-C4-N11-C12 65°; hydrogen bond O3-H···N11 2.18 Å	1.3
3	H16-N1-C2-O3 -59°; N1-C2-O3-H19 -74°; N1-C2-C4-C5 61°; C2-C4-C5-C6 -141°; C2-C4-N11-C12 -75°; hydrogen bond O3-H···N10 2.04 Å	5.1
4	H16-N1-C2-O3 -69°; N1-C2-O3-H19 -146°; N1-C2-C4-C5 56°; C2-C4-C5-C6 -92°; C2-C4-N11-C12 64°; hydrogen bond O3-H···N11 2.18 Å	7.8
5	H16-N1-C2-O3 -61°; N1-C2-O3-H19 178°; N1-C2-C4-C5 -170°; C2-C4-C5-C6 154°; C2-C4-N11-C12 -48°; hydrogen bond O3-H···N10 1.95 Å	7.9